Calculated conformers (isolated molecules, atoms numbered as in the SMILES, hydrogens last, ±0.004 eV):

CCc1ccc2ccc(CO)cc2n1

conformer,shape,energy above the lowest (eV)
1,C1-C2-C3-C4 -88°; C8-C9-C10-O11 -53°; C9-C10-O11-H26 -57°,0.000
2,C1-C2-C3-C4 -86°; C8-C9-C10-O11 56°; C9-C10-O11-H26 56°,0.000
3,C1-C2-C3-C4 -99°; C8-C9-C10-O11 55°; C9-C10-O11-H26 57°,0.001
4,C1-C2-C3-C4 88°; C8-C9-C10-O11 -45°; C9-C10-O11-H26 172°,0.053

CCc1ccc2ccc(N(C)C)cc2n1

conformer,shape,energy above the lowest (eV)
1,C1-C2-C3-C4 87°; C8-C9-N10-C11 25°,0.000
2,C1-C2-C3-C4 -113°; C8-C9-N10-C11 28°,0.004

CCc1ccc2ccc(N)cc2n1

conformer,shape,energy above the lowest (eV)
1,C1-C2-C3-C4 86°; C8-C9-N10-H23 161°,0.000
2,C1-C2-C3-C4 -109°; C8-C9-N10-H23 30°,0.003

CCc1ccc2ccc(N)nc2c1

conformer,shape,energy above the lowest (eV)
1,C1-C2-C3-C4 76°; C8-C9-N10-H23 165°,0.000
2,C1-C2-C3-C4 180°; C8-C9-N10-H23 166°,0.020

CCc1ccc2ccc(OC)nc2c1

conformer,shape,energy above the lowest (eV)
1,C1-C2-C3-C4 -75°; C8-C9-O10-C11 -179°,0.000
2,C1-C2-C3-C4 89°; C8-C9-O10-C11 -179°,0.004
3,C1-C2-C3-C4 179°; C8-C9-O10-C11 179°,0.020

CN(C)c1ccc2ccc(C(C)(C)C)nc2c1

conformer,shape,energy above the lowest (eV)
1,C1-N2-C4-C5 175°; C9-C10-C11-C12 -3°,0.000
2,C1-N2-C4-C5 -169°; C9-C10-C11-C12 0°,0.004
3,C1-N2-C4-C5 50°; C9-C10-C11-C12 -177°,0.006
4,C1-N2-C4-C5 -23°; C9-C10-C11-C12 -179°,0.008